## Computed conformers of C=CCc1cccc(/C=C\C2CCC2)c1 (gas phase, atoms numbered as in the SMILES, hydrogens last, ±0.4 kJ/mol)

conformer: shape, energy above the lowest (kJ/mol)
1: C1-C2-C3-C4 117°; C2-C3-C4-C5 136°; C7-C8-C9-C10 147°; C9-C10-C11-C12 106°, 0.0
2: C1-C2-C3-C4 -1°; C2-C3-C4-C5 89°; C7-C8-C9-C10 142°; C9-C10-C11-C12 -144°, 0.9
3: C1-C2-C3-C4 -119°; C2-C3-C4-C5 66°; C7-C8-C9-C10 38°; C9-C10-C11-C12 147°, 1.9
4: C1-C2-C3-C4 119°; C2-C3-C4-C5 112°; C7-C8-C9-C10 -38°; C9-C10-C11-C12 110°, 2.1
5: C1-C2-C3-C4 -119°; C2-C3-C4-C5 65°; C7-C8-C9-C10 -40°; C9-C10-C11-C12 -143°, 6.8